**Conformers, calculated (gas phase, atoms numbered as in the SMILES, hydrogens last, ±0.1 kcal/mol)**

CN(C)[C@@H]1CC[C@@H]2SCCCC[C@]21S(N)(=O)=O:

conformer,shape,ΔE (kcal/mol)
1,C1-N2-C4-C5 -47°; C12-C13-S14-N15 66°; C13-S14-N15-H38 76°; hydrogen bond N15-H···N2 2.20 Å,0.00
2,C1-N2-C4-C5 -46°; C12-C13-S14-N15 66°; C13-S14-N15-H38 74°; hydrogen bond N15-H···N2 2.16 Å,0.56
3,C1-N2-C4-C5 14°; C12-C13-S14-N15 53°; C13-S14-N15-H38 40°; hydrogen bond N15-H···N2 2.01 Å,0.95
4,C1-N2-C4-C5 -52°; C12-C13-S14-N15 -55°; C13-S14-N15-H38 -84°,2.32
5,C1-N2-C4-C5 33°; C12-C13-S14-N15 -65°; C13-S14-N15-H38 78°,2.61

CN(C)[C@@H]1CC[C@H]2SCCCC[C@@]21S(N)(=O)=O:

conformer,shape,ΔE (kcal/mol)
1,C1-N2-C4-C5 -164°; C12-C13-S14-N15 50°; C13-S14-N15-H38 -145°,0.00
2,C1-N2-C4-C5 -73°; C12-C13-S14-N15 53°; C13-S14-N15-H38 88°,0.34
3,C1-N2-C4-C5 -105°; C12-C13-S14-N15 170°; C13-S14-N15-H38 144°,0.69
4,C1-N2-C4-C5 60°; C12-C13-S14-N15 170°; C13-S14-N15-H38 142°,2.14
5,C1-N2-C4-C5 -107°; C12-C13-S14-N15 59°; C13-S14-N15-H38 94°,2.32

CN(C)[C@@H]1CC[C@H]2SCCCC[C@]21S(N)(=O)=O:

conformer,shape,ΔE (kcal/mol)
1,C1-N2-C4-C5 -165°; C12-C13-S14-N15 60°; C13-S14-N15-H38 77°; hydrogen bond N15-H···N2 2.25 Å,0.00
2,C1-N2-C4-C5 -56°; C12-C13-S14-N15 155°; C13-S14-N15-H38 163°; hydrogen bond N15-H···N2 2.20 Å,0.05
3,C1-N2-C4-C5 -148°; C12-C13-S14-N15 56°; C13-S14-N15-H38 85°,1.06
4,C1-N2-C4-C5 -174°; C12-C13-S14-N15 157°; C13-S14-N15-H38 161°; hydrogen bond N15-H···N2 2.22 Å,1.89

CN(C)[C@@H]1CCC[C@@](C(C)(C)C)(S(N)(=O)=O)[C@@H]1NN:

conformer,shape,ΔE (kcal/mol)
1,C1-N2-C4-C5 -43°; C7-C8-C9-C10 -38°; C7-C8-S13-N14 -46°; C8-S13-N14-H42 135°; C8-C17-N18-N19 141°; N2 on C4 equatorial; C9 on C8 equatorial; S13 on C8 axial; N18 on C17 axial,0.00
2,C1-N2-C4-C5 -164°; C7-C8-C9-C10 74°; C7-C8-S13-N14 -166°; C8-S13-N14-H42 99°; C8-C17-N18-N19 -84°; N2 on C4 equatorial; C9 on C8 equatorial; S13 on C8 axial; N18 on C17 axial,2.97
3,C1-N2-C4-C5 -45°; C7-C8-C9-C10 -74°; C7-C8-S13-N14 157°; C8-S13-N14-H42 99°; C8-C17-N18-N19 126°; N2 on C4 equatorial; C9 on C8 equatorial; S13 on C8 axial; N18 on C17 axial,3.09
4,C1-N2-C4-C5 -45°; C7-C8-C9-C10 -46°; C7-C8-S13-N14 -170°; C8-S13-N14-H42 -137°; C8-C17-N18-N19 153°; hydrogen bond N19-H···N2 2.22 Å,4.07